## Computed conformers of c1nncc(CS[C@@H]2NCS[C@H]3CCCC[C@@H]32)n1 (isolated molecules, atoms numbered as in the SMILES, hydrogens last, ±0.1 kcal/mol)

conformer  shape                                                 relative energy (kcal/mol)
1          C4-C5-C6-S7 76°; C5-C6-S7-C8 68°; C6-S7-C8-N9 -128°   0.00
2          C4-C5-C6-S7 70°; C5-C6-S7-C8 66°; C6-S7-C8-N9 -129°   0.02
3          C4-C5-C6-S7 -113°; C5-C6-S7-C8 87°; C6-S7-C8-N9 -60°  2.15
4          C4-C5-C6-S7 -56°; C5-C6-S7-C8 -61°; C6-S7-C8-N9 64°   2.75
5          C4-C5-C6-S7 78°; C5-C6-S7-C8 -175°; C6-S7-C8-N9 -58°  2.91